**Effects of one substituent, computed (isolated molecules, 298.15 K, ±2 kJ/mol)**

**Bond dissociation enthalpy**

substituent: molecule, product, bond dissociation enthalpy (kJ/mol)
methylsulfonyl: CS(=O)(=O)C(=S)Cc1ccncc1, CS(=O)(=O)[C]=S + [CH2]c1ccncc1, 312.7
4-cyanophenyl: N#Cc1ccc(C(=S)Cc2ccncc2)cc1, N#Cc1ccc([C]=S)cc1 + [CH2]c1ccncc1, 290.7
nitro: O=[N+]([O-])C(=S)Cc1ccncc1, O=[N+]([O-])[C]=S + [CH2]c1ccncc1, 322.5
H: S=CCc1ccncc1, [CH]=S + [CH2]c1ccncc1, 305.4
methoxy: COC(=S)Cc1ccncc1, CO[C]=S + [CH2]c1ccncc1, 326.6
cyano: N#CC(=S)Cc1ccncc1, N#C[C]=S + [CH2]c1ccncc1, 292.2
dihydroxyboryl: OB(O)C(=S)Cc1ccncc1, OB(O)[C]=S + [CH2]c1ccncc1, 284.2
4-pyridyl: S=C(Cc1ccncc1)c1ccncc1, S=[C]c1ccncc1 + [CH2]c1ccncc1, 292.8

fluoromethyl: COc1ccc(CF)cc1, COc1c[c]c(CF)cc1 + [H], 470.4
carboxymethyl: COc1ccc(CC(=O)O)cc1, COc1c[c]c(CC(=O)O)cc1 + [H], 472.9
formyl: COc1ccc(C=O)cc1, COc1c[c]c(C=O)cc1 + [H], 473.2
acetoxy: COc1ccc(OC(C)=O)cc1, COc1c[c]c(OC(C)=O)cc1 + [H], 474.9
methoxycarbonyl: COC(=O)c1ccc(OC)cc1, COC(=O)c1[c]cc(OC)cc1 + [H], 474.8
phosphono: COc1ccc(P(=O)(O)O)cc1, COc1c[c]c(P(=O)(O)O)cc1 + [H], 473.6
hydroxymethyl: COc1ccc(CO)cc1, COc1c[c]c(CO)cc1 + [H], 471.0
dimethylphosphoryl: COc1ccc(P(C)(C)=O)cc1, COc1c[c]c(P(C)(C)=O)cc1 + [H], 466.6

**Proton affinity**

substituent: molecule, product, proton affinity (kJ/mol)
ethyl: CCCNC(=O)c1cccc(Cl)c1, CCCNC(=[OH+])c1cccc(Cl)c1, 904.9
trifluoromethyl: O=C(NCC(F)(F)F)c1cccc(Cl)c1, [OH+]=C(NCC(F)(F)F)c1cccc(Cl)c1, 864.7
phenyl: O=C(NCc1ccccc1)c1cccc(Cl)c1, [OH+]=C(NCc1ccccc1)c1cccc(Cl)c1, 911.3
carbamoyl: NC(=O)CNC(=O)c1cccc(Cl)c1, NC(=O)CNC(=[OH+])c1cccc(Cl)c1, 923.0
ethynyl: C#CCNC(=O)c1cccc(Cl)c1, C#CCNC(=[OH+])c1cccc(Cl)c1, 887.8
carboxy: O=C(O)CNC(=O)c1cccc(Cl)c1, O=C(O)CNC(=[OH+])c1cccc(Cl)c1, 893.7
hydroxymethyl: O=C(NCCO)c1cccc(Cl)c1, OCCNC(=[OH+])c1cccc(Cl)c1, 909.5
H: CNC(=O)c1cccc(Cl)c1, CNC(=[OH+])c1cccc(Cl)c1, 896.2